Calculated positions (Å), relaxed molecules. Atoms in no particular order

atom	x (Å)	y (Å)	z (Å)
H1	2.999	-0.282	0.458
O2	0.947	0.819	1.542
C3	-1.664	0.225	-1.754
H4	0.402	-1.405	-0.725
O5	-1.621	1.005	1.841
C6	2.356	-1.057	0.051
C7	0.323	0.231	0.685
H8	-0.816	1.274	2.307
C9	-1.780	1.003	-0.523
H10	-1.577	-0.731	0.746
H11	1.142	0.087	-1.272
F12	2.183	-2.007	1.008
N13	-1.551	-0.412	-2.711
H14	-2.834	1.184	-0.319
C15	1.007	-0.559	-0.402
C16	-1.200	0.298	0.715
H17	-1.300	1.973	-0.655
F18	2.988	-1.647	-0.992

SMILES: N#CC[C@H](O)C(=O)CC(F)F

atom	x (Å)	y (Å)	z (Å)
H1	0.498	-2.847	1.757
C2	0.115	0.950	-0.257
H3	0.593	2.981	-0.598
H4	-0.732	2.030	-2.576
H5	-2.220	-2.648	2.162
C6	0.860	2.019	-1.039
C7	0.364	2.024	-2.467
H8	1.939	1.893	-1.032
H9	-1.477	-0.509	1.805
C10	0.893	-0.166	0.241
O11	1.093	2.012	-3.427
H12	1.961	-0.182	0.088
C13	0.322	-1.204	0.891
C14	-1.153	-1.336	1.175
O15	-1.098	1.059	-0.114
O16	-1.330	-2.594	1.817
H17	-1.714	-1.276	0.243
O18	1.085	-2.207	1.329

SMILES: O=CCC(=O)/C=C(/O)CO

atom	x (Å)	y (Å)	z (Å)
C1	1.753	-1.060	2.380
C2	-0.733	-1.004	2.421
C3	-0.589	0.985	-1.869
H4	0.939	2.446	-2.490
C5	0.587	-1.321	1.785
H6	-1.790	3.442	-1.529
Br7	-0.101	-3.779	0.539
H8	1.792	-0.609	3.361
H9	-0.565	0.413	-2.800
H10	-1.260	-0.226	1.867
H11	1.593	-2.052	0.057
C12	0.235	0.245	-0.817
H13	2.693	-1.297	1.900
H14	-1.375	-1.885	2.436
H15	0.202	0.799	0.124
H16	-1.308	-1.168	-0.282
C17	-0.775	3.482	-1.901
H18	-0.353	4.459	-2.090
C19	-0.266	-1.180	-0.607
H20	-0.592	-0.658	3.442
H21	-0.236	-1.727	-1.551
C22	0.575	-1.927	0.415
H23	1.285	0.221	-1.124
C24	-0.077	2.368	-2.119
H25	-1.632	1.034	-1.551

SMILES: C=CCCC[C@H](Br)C(=C)C

atom	x (Å)	y (Å)	z (Å)
H1	-1.098	0.230	0.580
H2	1.101	0.238	-2.165
H3	1.504	-1.199	-0.131
C4	-0.543	-1.630	1.593
C5	-0.323	-0.527	0.617
F6	0.491	-2.550	1.563
H7	-1.701	3.254	-1.286
C8	-0.939	2.516	-1.248
H9	-0.608	-1.241	2.610
C10	0.981	0.671	-1.169
C11	0.739	-0.435	-0.178
C12	-0.068	1.684	-1.217
H13	-1.467	-2.167	1.369
H14	1.932	1.156	-0.938

SMILES: C#CC/C=C/CF

atom	x (Å)	y (Å)	z (Å)
C1	2.009	-2.224	1.588
C2	-0.361	-1.074	0.583
H3	-0.130	2.470	-2.581
H4	0.002	-2.275	-1.158
C5	-1.429	3.754	-1.510
O6	-0.889	0.067	-2.213
H7	2.067	-3.284	-0.276
H8	-1.512	-0.633	-2.432
O9	-1.405	4.657	-2.512
H10	-2.527	-2.139	-0.030
C11	-0.344	1.684	-0.575
C12	-1.362	0.651	-1.010
C13	1.290	-1.298	2.339
C14	0.355	-2.003	-0.174
O15	-2.485	-1.352	-0.576
H16	-2.185	5.213	-2.393
C17	3.260	-2.858	2.126
H18	3.068	-3.880	2.453
H19	-2.327	1.136	-1.190
O20	-2.307	3.732	-0.686
H21	4.036	-2.898	1.363
H22	0.638	3.450	-1.356
H23	3.646	-2.302	2.978
C24	0.117	-0.735	1.846
H25	1.646	-1.017	3.322
C26	1.520	-2.568	0.326
H27	-0.430	-0.021	2.449
H28	-2.125	0.070	0.889
H29	0.626	1.193	-0.492
H30	-0.615	2.066	0.409
C31	-0.241	2.836	-1.561
C32	-1.609	-0.418	0.055

SMILES: Cc1ccc([C@H](O)[C@H](O)CCC(=O)O)cc1

atom	x (Å)	y (Å)	z (Å)
H1	-1.436	-0.865	-0.393
O2	-1.072	1.098	-0.101
C3	-0.771	-0.255	0.211
H4	0.894	-1.090	-0.989
H5	-0.923	-0.450	1.271
O6	0.199	1.732	0.127
O7	1.068	0.892	-0.652
C8	0.718	-0.398	-0.171
H9	1.320	-0.662	0.697

SMILES: C1COOO1

atom	x (Å)	y (Å)	z (Å)
H1	-1.827	0.195	0.408
H2	-0.206	-1.389	1.577
H3	2.346	0.881	2.254
O4	1.858	0.066	2.048
C5	-1.156	-0.486	-0.116
C6	-1.031	-0.038	-1.593
H7	-2.286	-1.446	-2.849
C8	0.715	0.479	1.351
H9	-0.515	0.649	2.931
N10	-0.229	1.220	2.146
C11	-1.955	-1.708	-0.621
H12	-1.284	-2.542	-0.836
H13	-0.142	-0.472	-2.054
H14	3.039	0.167	-0.093
C15	2.446	0.753	-0.790
H16	1.904	0.120	-1.488
H17	0.217	2.053	2.516
O18	2.146	2.609	1.039
C19	0.071	-0.747	0.733
H20	-3.186	-0.338	-1.796
C21	-2.266	-0.910	-1.904
H22	-1.071	1.026	-1.815
H23	-2.784	-2.064	-0.012
H24	3.075	1.453	-1.335
S25	1.296	1.768	0.135
H26	0.825	-1.297	0.168

SMILES: C[S@](=O)[C@](N)(O)CC1CCC1

atom	x (Å)	y (Å)	z (Å)
H1	-1.064	0.923	3.146
F2	-2.076	0.270	1.555
H3	1.699	2.708	0.153
C4	0.026	-0.372	-0.509
C5	0.381	-0.884	-1.811
H6	1.082	-0.317	-2.410
H7	0.144	-2.402	-3.264
S8	1.647	1.802	-0.832
H9	-0.674	-0.959	0.068
H10	-0.831	-2.611	-1.707
C11	-0.129	-2.028	-2.290
F12	-0.405	-0.825	2.444
C13	0.507	0.778	0.024
C14	-0.893	0.414	2.201
C15	0.093	1.238	1.362
O16	0.496	2.266	1.867

SMILES: C=C/C=C(\S)C(=O)C(F)F